## Bond lengths and angles of O=S(=O)(Nc1ccc(Cl)nc1)[C@@H]1N[C@H]2CCN[C@@]23CC[C@H]3S1 (calculated, gas phase, atoms numbered as in the SMILES, hydrogens last)

bond	length (Å)
O1=S2	1.428
S2=O3	1.431
S2-N4	1.652
N4-C5	1.418
C5:C6	1.395
C6:C7	1.383
C7:C8	1.393
C8-Cl9	1.730
C8:N10	1.318
N10:C11	1.335
S2-C12	1.832
C12-N13	1.436
N13-C14	1.453
C14-C15	1.519
C15-C16	1.555
C16-N17	1.488
N17-C18	1.462
C18-C19	1.549
C19-C20	1.547
C20-C21	1.547
C21-S22	1.826
C11:C5	1.390
S22-C12	1.800
C18-C14	1.516
C21-C18	1.534

angle	value (degrees)
O1-S2-O3	121.2
O1-S2-N4	105.2
O1-S2-C12	110.9
O3-S2-N4	107.9
O3-S2-C12	106.0
N4-S2-C12	104.5
S2-N4-C5	120.5
N4-C5-C6	121.5
N4-C5-C11	120.0
C6-C5-C11	118.5
C5-C6-C7	118.4
C6-C7-C8	118.1
C7-C8-Cl9	118.7
C7-C8-N10	124.5